# Enthalpies of isomers, calculated (isolated molecules, 298.15 K)

## C16H17NO3S (±0.013 eV)

isomer: ΔH relative to the lowest isomer listed (eV)
- CS(=O)(=O)c1cccc(/C=C\c2cncc(CCO)c2)c1: 0.000
- CS(=O)(=O)c1cccc(/C=C/c2cncc(CCO)c2)c1: 0.067

## C13H16F3NO (±0.03 eV)

- CC(C)(C)CNC(=O)c1cccc(C(F)(F)F)c1: 0.000
- CC(C)(C)CC(=O)Nc1cccc(C(F)(F)F)c1: 0.003
- CC(C)(C)c1cccc(C(=O)NCC(F)(F)F)c1: 0.010
- C[C@H](CCc1ccccc1)C(=O)NCC(F)(F)F: 0.059
- CC(C)(C)[C@H](NC(=O)c1ccccc1)C(F)(F)F: 0.069
- CC[C@H](CC(F)(F)F)C(=O)NCc1ccccc1: 0.072
- CCCN(C)C(=O)Cc1ccc(C(F)(F)F)cc1: 0.433
- CCCC(=O)N(C)Cc1ccc(C(F)(F)F)cc1: 0.467
- CC(=O)C[C@H](CN)Cc1ccc(C(F)(F)F)cc1: 0.640
- CC(C)COC(=N)Cc1ccc(C(F)(F)F)cc1: 0.769
- FC(F)(F)O[C@H]1CCCN1CCc1ccccc1: 0.876
- N[C@](O)(Cc1ccc(C(F)(F)F)cc1)C1CCC1: 1.228